Enthalpies of isomers (calculated, isolated molecules, 298.15 K)

C4H3FN4O3 (±0.5 kcal/mol)

isomer                   relative enthalpy (kcal/mol)
O=C(O)Nc1nnc(O)c(F)n1    0.0
O=C(F)c1nn[nH]c1O/C=N/O  69.7

C11H22Si (±0.2 kcal/mol)

isomer                              relative enthalpy (kcal/mol)
C=C[C@@H]1CCC[C@H]([Si](C)(C)C)C1   0.0
C=C[C@@H]1CCC[C@@H]([Si](C)(C)C)C1  2.5

C15H24ClN3O2S (±0.9 kcal/mol)

isomer                                                           relative enthalpy (kcal/mol)
C=C[C@@H]1[C@@H](NC(=O)[C@H]2CCCN2)CN(C)[C@H](C(C)=O)[C@]1(S)Cl  0.0
CC[C@@](C)(Sc1cc(Cl)c(OC/C=N/O)cc1CN)[C@@H](C)N                  35.8

C12H15NO5 (±0.8 kcal/mol)

isomer                                      relative enthalpy (kcal/mol)
COc1ccc(COC(=O)OCNC(C)=O)cc1                0.0
C#C[C@@H]1C[C@](NC(C)=O)(C(=O)CCOC(C)=O)O1  52.1
C[C@@H](Cc1ccc([N+](=O)[O-])cc1)OC(=O)CCO   59.6